# Calculated reaction enthalpies from bond strengths (gas phase, 298.15 K, bond dissociation enthalpies in kcal/mol, from a machine-learned potential, ±0.6 kcal/mol)

O=C1CCC(S)CC1Cl + hydrogen fluoride (F) -> O=C1C(F)CC(S)CC1Cl + hydrogen ([H][H]); broken C-H in O=C1CCC(S)CC1Cl 92.3, F-H in hydrogen fluoride (F) 136.3; formed C-F in O=C1C(F)CC(S)CC1Cl 102.2, H-H in hydrogen ([H][H]) 104.1; ΔH 228.6 - 206.3 = 22.3 kcal/mol

O=C1CCC([N+](=O)[O-])CC1C(F)(F)F + chlorine (ClCl) -> hydrogen chloride (Cl) + O=C1CCC([N+](=O)[O-])CC1(Cl)C(F)(F)F; broken H-C in O=C1CCC([N+](=O)[O-])CC1C(F)(F)F 94.2, Cl-Cl in chlorine (ClCl) 57.8; formed H-Cl in hydrogen chloride (Cl) 103.0, C-Cl in O=C1CCC([N+](=O)[O-])CC1(Cl)C(F)(F)F 72.9; ΔH 152.0 - 175.9 = -23.9 kcal/mol

O=C1CCC([N+](=O)[O-])CC1C1CC1 + methane (C) -> CC1CCC(=O)C(C2CC2)C1 + O=[NH+][O-]; broken C-N in O=C1CCC([N+](=O)[O-])CC1C1CC1 61.8, C-H in methane (C) 104.7; formed C-C in CC1CCC(=O)C(C2CC2)C1 89.4, N-H in O=[NH+][O-] 70.4; ΔH 166.5 - 159.8 = 6.7 kcal/mol

O=C1CCC([N+](=O)[O-])CC1Cc1ccccc1 + methane (C) -> ethylbenzene (CCc1ccccc1) + O=C1CCC([N+](=O)[O-])CC1; broken C-C in O=C1CCC([N+](=O)[O-])CC1Cc1ccccc1 70.0, C-H in methane (C) 104.7; formed C-C in ethylbenzene (CCc1ccccc1) 77.5, C-H in O=C1CCC([N+](=O)[O-])CC1 91.6; ΔH 174.7 - 169.1 = 5.6 kcal/mol